## Reaction enthalpies from bond strengths, computed (gas phase, 298.15 K, bond dissociation enthalpies in kcal/mol, from a machine-learned potential, ±0.5 kcal/mol)

C=C(C)C=CC=C=O + hydrogen bromide (Br) -> O=C=CBr + isoprene (C=CC(=C)C): ΔH 17.9 kcal/mol
  broken: C-C in C=C(C)C=CC=C=O 107.9, Br-H in hydrogen bromide (Br) 87.2
  formed: C-Br in O=C=CBr 66.0, C-H in isoprene (C=CC(=C)C) 111.2